Computed geometry and vibrations (gas phase, Å, at the energy minimum)

**O=C(NN(C(=O)O)c1ccnnn1)SCNC[C@]1(NO)CCNS1, C10H16N8O4S2**

40
O=C(NN(C(=O)O)c1ccnnn1)SCNC[C@]1(NO)CCNS1 C10H16N8O4S2
H -2.024 0.473 3.029
H -2.243 0.609 -0.653
N 1.593 -1.717 -0.266
H 3.647 -2.305 -1.469
C -3.122 0.257 1.133
C 3.116 -2.755 -2.291
H -0.486 -3.071 -2.986
C 1.723 -2.832 -2.327
H -4.070 0.519 1.607
O 1.518 0.222 -1.469
N 0.927 -2.358 -1.298
H -3.100 -0.813 0.944
H -1.761 3.505 4.506
N 1.103 -3.387 -3.367
H 4.821 -3.291 -3.477
H 0.160 2.292 2.623
H -0.061 2.689 -0.276
O -1.980 2.653 4.125
H -3.479 2.685 2.864
H -1.028 0.258 1.576
H -0.349 3.809 1.873
C 1.706 2.145 0.596
S -2.742 2.605 0.266
O -1.130 -2.647 -2.358
H 1.255 -2.011 0.640
N -3.045 0.970 -0.144
C -1.932 0.721 1.972
O -1.003 -1.540 -0.432
C -0.488 -2.137 -1.337
H 2.198 2.789 1.329
N 3.085 -3.847 -4.420
C -1.815 2.244 1.818
H 2.133 2.319 -0.386
C 1.703 -0.328 -0.416
N -2.521 3.022 2.838
C -0.365 2.718 1.765
S 2.239 0.448 1.083
N 0.290 2.255 0.563
N 1.783 -3.880 -4.395
C 3.745 -3.291 -3.384

Frequencies (harmonic, cm-1): 13, 24, 33, 44, 55, 62, 66, 88, 92, 106, 118, 131, 163, 183, 202, 213, 233, 264, 290, 318, 333, 339, 343, 358, 374, 382, 396, 414, 420, 442, 488, 507, 528, 542, 550, 572, 619, 649, 672, 681, 701, 705, 714, 726, 771, 789, 802, 803, 862, 887, 905, 907, 920, 941, 951, 977, 999, 1005, 1012, 1023, 1047, 1054, 1059, 1065, 1091, 1109, 1118, 1155, 1172, 1192, 1203, 1232, 1241, 1252, 1256, 1264, 1300, 1322, 1333, 1339, 1356, 1361, 1382, 1388, 1421, 1463, 1465, 1472, 1484, 1486, 1492, 1511, 1513, 1534, 1590, 1617, 1770, 1838, 2989, 3032, 3050, 3060, 3067, 3116, 3130, 3147, 3150, 3211, 3249, 3476, 3484, 3572, 3590, 3834
Zero-point energy: 189.9 kcal/mol
Entropy at 298.15 K (vibrations below 60 cm^-1 counted as 60): 678.5 J/(mol K)
Rotational constants (GHz): 0.445, 0.109, 0.096

**C[P@](CC(=O)O)[C@H]1CCCC[C@H](CS[C@@H]2C[C@H](OC(F)(F)F)C2)N1, C15H25F3NO3PS**

49
C[P@](CC(=O)O)[C@H]1CCCC[C@H](CS[C@@H]2C[C@H](OC(F)(F)F)C2)N1 C15H25F3NO3PS
C 0.046 -1.738 0.845
C 3.365 -0.711 2.638
H 0.495 3.764 3.061
N 0.617 0.428 1.908
C -3.156 -1.972 -5.398
H -3.524 -1.379 -2.972
C -1.962 1.947 0.245
F -3.020 -2.754 -6.453
C -0.643 2.392 -0.348
H 4.613 1.017 2.893
H -0.552 -1.004 -3.565
C -0.215 3.451 2.296
H -0.866 3.192 -1.050
H -0.999 -1.510 1.053
C 0.940 -1.019 1.855
H 3.177 2.680 1.829
H 1.878 0.975 0.341
S 0.377 -1.235 -0.870
C 2.736 1.743 2.174
F -2.655 -0.767 -5.699
H -1.214 -3.257 -2.305
H 4.282 0.605 1.224
H 4.248 -1.343 2.746
H -1.934 -0.657 -0.846
H 2.366 1.932 3.188
H 2.897 -0.668 3.628
H 0.520 0.691 2.881
C 1.533 1.401 1.286
O -1.909 0.927 1.109
P 0.708 2.996 0.773
H 2.715 -1.126 0.624
C 3.826 0.679 2.216
O -2.530 -2.544 -4.363
H -1.672 0.323 -3.143
H -0.847 4.308 2.063
H 0.190 -2.815 0.940
H -0.959 0.713 1.338
C 2.409 -1.370 1.646
H 2.480 -2.456 1.729
O -3.012 2.454 -0.055
C -1.965 -2.547 -1.963
H -2.664 -3.028 -1.284
H 0.653 -1.415 2.834
C -2.528 -1.777 -3.155
C -1.425 -0.722 -2.977
H -0.851 2.657 2.686
H -0.210 1.557 -0.907
C -1.295 -1.223 -1.522
F -4.463 -1.794 -5.175

Frequencies (harmonic, cm-1): 11, 19, 24, 32, 47, 61, 70, 86, 90, 103, 122, 127, 154, 158, 178, 190, 207, 219, 224, 240, 272, 290, 309, 328, 336, 355, 372, 374, 379, 432, 436, 452, 486, 489, 521, 544, 557, 591, 620, 637, 683, 686, 701, 722, 754, 766, 779, 784, 806, 820, 831, 855, 857, 891, 895, 897, 905, 920, 925, 940, 946, 966, 999, 1009, 1023, 1041, 1055, 1075, 1084, 1090, 1103, 1112, 1129, 1140, 1144, 1156, 1176, 1192, 1207, 1214, 1229, 1246, 1249, 1255, 1261, 1273, 1280, 1283, 1286, 1297, 1307, 1310, 1318, 1320, 1327, 1340, 1343, 1382, 1390, 1396, 1401, 1411, 1418, 1445, 1473, 1473, 1474, 1475, 1482, 1489, 1496, 1498, 1501, 1503, 1519, 1810, 3002, 3008, 3010, 3017, 3022, 3027, 3033, 3038, 3050, 3059, 3066, 3070, 3071, 3075, 3076, 3078, 3089, 3099, 3108, 3122, 3123, 3126, 3147, 3151, 3516
Zero-point energy: 252.4 kcal/mol
Entropy at 298.15 K (vibrations below 60 cm^-1 counted as 60): 708.4 J/(mol K)
Rotational constants (GHz): 0.357, 0.094, 0.082

**C[P@](CC(=O)O)[C@H]1CCCC[C@@H](CS[C@@H]2C[C@H](OC(F)(F)F)C2)N1, C15H25F3NO3PS**

49
C[P@](CC(=O)O)[C@H]1CCCC[C@@H](CS[C@@H]2C[C@H](OC(F)(F)F)C2)N1 C15H25F3NO3PS
H 3.140 -1.663 3.451
C -3.102 -0.463 -1.420
C 2.914 0.692 0.956
H -1.405 -2.878 -0.416
H 3.279 1.421 1.685
C 0.214 -0.613 1.908
H -0.575 1.999 -1.164
H 0.699 -1.098 3.946
N 0.554 0.796 1.727
C 2.241 2.743 -1.479
H -3.079 -2.587 0.139
C 3.151 -0.710 1.518
H -2.033 -1.918 -2.657
H -0.315 1.288 1.547
H 0.341 -1.143 0.952
F -2.982 -3.670 -4.029
C 1.096 -1.307 2.950
C -1.242 -0.765 2.341
H -4.111 -0.415 -1.011
H 3.287 2.529 -1.275
H 1.170 0.437 -0.272
O 1.222 4.376 -2.917
H -1.484 -1.825 2.431
H -1.075 -0.391 -0.611
H -2.935 0.357 -2.112
S -2.471 0.042 1.286
O 3.160 4.875 -1.911
H 2.695 0.028 3.470
H 2.979 5.703 -2.373
F -4.877 -4.325 -3.240
C -3.724 -3.769 -2.919
O -3.965 -2.581 -2.354
C -0.379 2.855 -0.515
H 1.004 -2.386 2.794
H 4.231 -0.864 1.561
C -2.269 -2.224 -0.492
H -0.517 3.767 -1.094
C 2.130 4.053 -2.193
H -1.381 -0.307 3.321
H 3.518 0.810 0.053
H 1.806 1.965 -2.106
C -2.070 -0.703 -0.294
C 2.568 -0.903 2.917
C 1.468 1.035 0.610
H 2.763 -1.468 0.830
H -1.102 2.859 0.300
P 1.335 2.836 0.150
C -2.805 -1.885 -1.891
F -3.067 -4.602 -2.100

Frequencies (harmonic, cm-1): 10, 14, 19, 22, 31, 46, 53, 71, 78, 88, 96, 118, 125, 152, 168, 175, 191, 208, 214, 247, 268, 287, 294, 317, 326, 356, 366, 371, 400, 425, 433, 436, 467, 489, 496, 542, 556, 569, 613, 615, 635, 671, 686, 708, 749, 766, 768, 773, 796, 809, 819, 826, 828, 865, 893, 896, 905, 920, 929, 938, 946, 947, 984, 1003, 1008, 1037, 1042, 1073, 1090, 1094, 1105, 1110, 1113, 1130, 1142, 1188, 1189, 1192, 1203, 1206, 1218, 1227, 1233, 1236, 1260, 1263, 1267, 1280, 1282, 1285, 1308, 1310, 1314, 1321, 1331, 1351, 1356, 1375, 1377, 1382, 1398, 1400, 1417, 1420, 1457, 1459, 1467, 1473, 1475, 1480, 1487, 1497, 1504, 1504, 1541, 1803, 2874, 2946, 3018, 3019, 3022, 3024, 3042, 3046, 3062, 3063, 3067, 3071, 3075, 3076, 3079, 3089, 3093, 3101, 3112, 3134, 3144, 3145, 3151, 3480, 3769
Zero-point energy: 251.9 kcal/mol
Entropy at 298.15 K (vibrations below 60 cm^-1 counted as 60): 725.3 J/(mol K)
Rotational constants (GHz): 0.242, 0.093, 0.078

**COC[P@](C)c1nnncc1C(=O)OCOC(F)(F)F, C9H11F3N3O4P**

31
COC[P@](C)c1nnncc1C(=O)OCOC(F)(F)F C9H11F3N3O4P
H -1.920 2.717 -1.654
C 2.961 -0.949 -1.224
N 4.103 0.703 -0.138
C 0.703 -1.700 -0.647
N 3.031 1.006 0.570
H 2.985 -1.717 -1.985
F -2.432 -0.992 1.824
H 0.207 3.187 2.193
H -1.160 -3.266 1.411
H -1.521 1.122 -2.336
F -4.029 -1.129 0.383
O 0.455 -2.241 -1.689
O 0.030 -1.928 0.508
H 1.884 2.672 2.422
H -1.171 0.248 -0.172
P 0.495 0.927 1.485
F -3.551 -2.810 1.642
H -1.550 1.798 0.577
C -1.031 -2.855 0.415
H -0.582 2.555 -2.816
C -0.737 1.204 0.138
C 1.042 2.654 1.737
C 1.878 0.326 0.433
O -0.158 1.868 -0.962
C 1.833 -0.756 -0.448
C -1.104 2.073 -1.994
N 4.073 -0.231 -1.073
O -2.211 -2.214 -0.029
H -0.804 -3.613 -0.324
C -3.042 -1.791 0.948
H 1.323 3.135 0.804

Frequencies (harmonic, cm-1): 18, 32, 38, 48, 53, 58, 83, 92, 99, 122, 145, 174, 190, 197, 215, 228, 271, 281, 288, 317, 355, 384, 397, 410, 432, 454, 503, 541, 569, 614, 660, 673, 699, 716, 751, 758, 768, 808, 845, 850, 871, 911, 945, 948, 979, 985, 1018, 1060, 1100, 1136, 1147, 1169, 1185, 1191, 1209, 1213, 1218, 1255, 1265, 1317, 1323, 1340, 1347, 1366, 1372, 1460, 1462, 1469, 1474, 1498, 1500, 1517, 1519, 1533, 1585, 1804, 2983, 3000, 3046, 3050, 3062, 3124, 3138, 3145, 3164, 3202, 3202
Zero-point energy: 135.7 kcal/mol
Entropy at 298.15 K (vibrations below 60 cm^-1 counted as 60): 624.7 J/(mol K)
Rotational constants (GHz): 0.495, 0.216, 0.189

**CC(=O)[C@H]1CN(C(C)C)CCO1, C9H17NO2**

29
CC(=O)[C@H]1CN(C(C)C)CCO1 C9H17NO2
H -0.113 1.013 0.796
H 4.214 0.735 0.470
N -0.672 -0.545 -0.549
H -3.854 0.611 0.080
H -2.531 -0.891 -1.319
H -0.166 -0.621 1.487
H 1.416 -1.013 -2.164
O 2.116 -0.121 2.603
C -2.124 -0.606 -0.344
H 1.522 0.641 -2.819
H 1.772 -1.289 0.176
H -0.843 -0.180 -2.591
H -2.004 -2.645 0.350
C 1.193 0.042 -1.973
C 0.080 -0.053 0.594
C 2.399 0.262 1.489
H -2.147 -1.459 1.653
C -0.293 0.208 -1.733
H -0.515 1.283 -1.638
H -2.519 1.525 -0.616
H 4.083 1.377 2.137
C 1.564 -0.218 0.311
C 3.552 1.181 1.211
H -2.458 1.009 1.073
O 1.944 0.490 -0.853
H -3.554 -1.851 0.678
C -2.770 0.716 0.071
C -2.474 -1.709 0.643
H 3.183 2.108 0.775

Frequencies (harmonic, cm-1): 16, 54, 118, 130, 132, 161, 224, 243, 248, 278, 306, 326, 347, 422, 442, 464, 474, 526, 537, 603, 616, 788, 832, 880, 912, 925, 928, 953, 971, 994, 1035, 1064, 1094, 1111, 1124, 1148, 1165, 1171, 1217, 1227, 1241, 1262, 1297, 1310, 1335, 1359, 1373, 1378, 1398, 1402, 1403, 1408, 1424, 1430, 1466, 1474, 1487, 1491, 1497, 1501, 1503, 1510, 1519, 1772, 2941, 2947, 2984, 3011, 3030, 3039, 3042, 3054, 3074, 3111, 3114, 3118, 3118, 3125, 3129, 3133, 3170
Zero-point energy: 161.0 kcal/mol
Entropy at 298.15 K (vibrations below 60 cm^-1 counted as 60): 464.6 J/(mol K)
Rotational constants (GHz): 1.493, 0.600, 0.486

**CCO[C@H]1NCCC[C@H]1NN, C7H17N3O**

28
CCO[C@H]1NCCC[C@H]1NN C7H17N3O
H 2.570 -2.054 0.276
C 2.115 -1.138 -0.100
C -0.156 0.349 -1.139
C -0.414 1.070 2.447
C -1.682 1.429 3.180
H -1.881 -0.434 -0.468
C 0.340 0.419 0.301
N -1.216 -0.652 -1.201
O -0.764 0.735 1.110
H 0.282 1.916 2.430
H 1.096 1.214 0.368
N 0.975 -0.806 0.757
H -2.172 2.278 2.708
H 1.707 0.816 -2.075
H 1.070 -2.141 -1.683
H -2.371 0.586 3.177
H -2.589 0.087 -2.496
H 2.855 -0.341 0.015
H -2.279 -1.513 -2.641
H 0.627 -0.158 -3.065
C 1.728 -1.278 -1.568
N -1.852 -0.611 -2.483
H 0.095 0.228 2.916
H -1.458 1.687 4.214
H 2.616 -1.460 -2.176
H -0.533 1.343 -1.418
C 1.007 -0.024 -2.054
H 0.283 -1.545 0.667

Frequencies (harmonic, cm-1): 45, 80, 95, 125, 156, 205, 243, 257, 267, 297, 330, 353, 391, 419, 494, 577, 618, 700, 811, 821, 836, 852, 883, 903, 917, 966, 971, 991, 1052, 1075, 1095, 1106, 1131, 1151, 1155, 1170, 1188, 1193, 1238, 1263, 1288, 1300, 1312, 1339, 1363, 1372, 1376, 1385, 1394, 1408, 1415, 1441, 1481, 1485, 1493, 1498, 1503, 1510, 1513, 1540, 1671, 2964, 2976, 3001, 3024, 3031, 3040, 3047, 3079, 3084, 3093, 3109, 3127, 3132, 3450, 3484, 3492, 3577
Zero-point energy: 160.4 kcal/mol
Entropy at 298.15 K (vibrations below 60 cm^-1 counted as 60): 445.3 J/(mol K)
Rotational constants (GHz): 1.549, 0.766, 0.571